**Bonds broken and formed (computed, gas phase, 298.15 K, bond dissociation enthalpies in kJ/mol, machine-learned potential, ±2 kJ/mol)**

CP(C)C(N)(O)CCCl + Cl -> NC(O)(Cl)CCCl + CPC: ΔH 14.0 kJ/mol
  broken: C-P in CP(C)C(N)(O)CCCl 270.0, Cl-H in Cl 431.1
  formed: C-Cl in NC(O)(Cl)CCCl 351.8, P-H in CPC 335.3